Calculated electron affinities of radicals (gas phase, 298.15 K, ±0.6 kcal/mol)

radical	anion	electron affinity (kcal/mol)
[CH2]C(=O)OC1CC([N+](=O)[O-])CCC1=O	[CH2-]C(=O)OC1CC([N+](=O)[O-])CCC1=O	54.1
CC(=O)O[C]1CC([N+](=O)[O-])CCC1=O	CC(=O)O[C-]1CC([N+](=O)[O-])CCC1=O	52.5
CC(=O)OC1CC([N+](=O)[O-])C[CH]C1=O	CC(=O)OC1CC([N+](=O)[O-])C[CH-]C1=O	58.1